Calculated effects of one substituent (isolated molecules, 298.15 K, machine-learned potential, ±0.03 eV)

**Bond dissociation enthalpy**

substituent: molecule | product | bond dissociation enthalpy (eV)
4-pyridyl: N#CCCC(N=O)c1ccncc1 | [CH2]CC#N + O=N[CH]c1ccncc1 | 2.499
H: N#CCCCN=O | [CH2]CC#N + [CH2]N=O | 2.626
aminomethyl: N#CCCC(CN)N=O | [CH2]CC#N + NC[CH]N=O | 2.603
phenoxy: N#CCCC(N=O)Oc1ccccc1 | [CH2]CC#N + O=N[CH]Oc1ccccc1 | 2.774
methylthio: CSC(CCC#N)N=O | CS[CH]N=O + [CH2]CC#N | 2.631
cyano: N#CCCC(C#N)N=O | [CH2]CC#N + N#C[CH]N=O | 2.577

acetoxy: COc1cccc(OCOC(C)=O)c1 | COc1[c]ccc(OCOC(C)=O)c1 + [H] | 4.969
benzyl: COc1cccc(OCCc2ccccc2)c1 | COc1[c]ccc(OCCc2ccccc2)c1 + [H] | 4.926
isopropyl: COc1cccc(OCC(C)C)c1 | COc1[c]ccc(OCC(C)C)c1 + [H] | 4.927
carbamoyl: COc1cccc(OCC(N)=O)c1 | COc1[c]ccc(OCC(N)=O)c1 + [H] | 4.932
H: COc1cccc(OC)c1 | COc1[c]ccc(OC)c1 + [H] | 4.926
methylsulfonyl: COc1cccc(OCS(C)(=O)=O)c1 | COc1[c]ccc(OCS(C)(=O)=O)c1 + [H] | 4.954
methyl: CCOc1cccc(OC)c1 | CCOc1cc[c]c(OC)c1 + [H] | 4.927
trifluoromethyl: COc1cccc(OCC(F)(F)F)c1 | COc1[c]ccc(OCC(F)(F)F)c1 + [H] | 4.937
fluoro: COc1cccc(OCF)c1 | COc1[c]ccc(OCF)c1 + [H] | 4.929
formyl: COc1cccc(OCC=O)c1 | COc1[c]ccc(OCC=O)c1 + [H] | 4.934
cyano: COc1cccc(OCC#N)c1 | COc1[c]ccc(OCC#N)c1 + [H] | 4.938
aminomethyl: COc1cccc(OCCN)c1 | COc1[c]ccc(OCCN)c1 + [H] | 4.928
methoxycarbonyl: COC(=O)COc1cccc(OC)c1 | COC(=O)COc1cc[c]c(OC)c1 + [H] | 4.935
acetamido: COc1cccc(OCNC(C)=O)c1 | COc1[c]ccc(OCNC(C)=O)c1 + [H] | 5.009
hydroxymethyl: COc1cccc(OCCO)c1 | COc1[c]ccc(OCCO)c1 + [H] | 4.930
nitro: COc1cccc(OC[N+](=O)[O-])c1 | COc1[c]ccc(OC[N+](=O)[O-])c1 + [H] | 4.939
mercapto: COc1cccc(OCS)c1 | COc1[c]ccc(OCS)c1 + [H] | 4.928
methoxy: COCOc1cccc(OC)c1 | COCOc1cc[c]c(OC)c1 + [H] | 4.923
bromo: COc1cccc(OCBr)c1 | COc1[c]ccc(OCBr)c1 + [H] | 4.931
cyclopropyl: COc1cccc(OCC2CC2)c1 | COc1[c]ccc(OCC2CC2)c1 + [H] | 4.927

**Deprotonation enthalpy**

substituent: molecule | product | deprotonation enthalpy (eV)
acetyl: COC(=O)CNC(=O)c1cccc(C(C)=O)c1 | COC(=O)[CH-]NC(=O)c1cccc(C(C)=O)c1 | 15.284
tert-butyl: COC(=O)CNC(=O)c1cccc(C(C)(C)C)c1 | COC(=O)[CH-]NC(=O)c1cccc(C(C)(C)C)c1 | 15.466
acetamido: COC(=O)CNC(=O)c1cccc(NC(C)=O)c1 | COC(=O)[CH-]NC(=O)c1cccc(NC(C)=O)c1 | 15.369
dimethylamino: COC(=O)CNC(=O)c1cccc(N(C)C)c1 | COC(=O)[CH-]NC(=O)c1cccc(N(C)C)c1 | 15.525
hydroxy: COC(=O)CNC(=O)c1cccc(O)c1 | COC(=O)[CH-]NC(=O)c1cccc(O)c1 | 15.408
bromo: COC(=O)CNC(=O)c1cccc(Br)c1 | COC(=O)[CH-]NC(=O)c1cccc(Br)c1 | 15.309
hydroxymethyl: COC(=O)CNC(=O)c1cccc(CO)c1 | COC(=O)[CH-]NC(=O)c1cccc(CO)c1 | 15.378
cyano: COC(=O)CNC(=O)c1cccc(C#N)c1 | COC(=O)[CH-]NC(=O)c1cccc(C#N)c1 | 15.172
mercapto: COC(=O)CNC(=O)c1cccc(S)c1 | COC(=O)[CH-]NC(=O)c1cccc(S)c1 | 15.362
amino: COC(=O)CNC(=O)c1cccc(N)c1 | COC(=O)[CH-]NC(=O)c1cccc(N)c1 | 15.504
methoxy: COC(=O)CNC(=O)c1cccc(OC)c1 | COC(=O)[CH-]NC(=O)c1cccc(OC)c1 | 15.444
isopropyl: COC(=O)CNC(=O)c1cccc(C(C)C)c1 | COC(=O)[CH-]NC(=O)c1cccc(C(C)C)c1 | 15.472
acetoxy: COC(=O)CNC(=O)c1cccc(OC(C)=O)c1 | COC(=O)[CH-]NC(=O)c1cccc(OC(C)=O)c1 | 15.388
formyl: COC(=O)CNC(=O)c1cccc(C=O)c1 | COC(=O)[CH-]NC(=O)c1cccc(C=O)c1 | 15.243
methoxycarbonyl: COC(=O)CNC(=O)c1cccc(C(=O)OC)c1 | COC(=O)[CH-]NC(=O)c1cccc(C(=O)OC)c1 | 15.346
ethynyl: C#Cc1cccc(C(=O)NCC(=O)OC)c1 | C#Cc1cccc(C(=O)N[CH-]C(=O)OC)c1 | 15.378
nitro: COC(=O)CNC(=O)c1cccc([N+](=O)[O-])c1 | COC(=O)[CH-]NC(=O)c1cccc([N+](=O)[O-])c1 | 15.180
methyl: COC(=O)CNC(=O)c1cccc(C)c1 | COC(=O)[CH-]NC(=O)c1cccc(C)c1 | 15.481
H: COC(=O)CNC(=O)c1ccccc1 | COC(=O)[CH-]NC(=O)c1ccccc1 | 15.460
trifluoromethyl: COC(=O)CNC(=O)c1cccc(C(F)(F)F)c1 | COC(=O)[CH-]NC(=O)c1cccc(C(F)(F)F)c1 | 15.259